Molecules relaxed and distorted: calculated positions (nm); atoms in the order of the SMILES, hydrogens last

# C=CO[C@@H](/C=C\P(C)C)[C@H]1CO1

Relaxed:
atom x y z
C1 0.0193 0.1548 -0.2687
C2 0.1050 0.2312 -0.2010
O3 0.1353 0.2259 -0.0687
C4 0.0711 0.1240 0.0075
C5 0.1343 -0.0096 -0.0174
C6 0.0684 -0.1256 -0.0249
P7 -0.1125 -0.1424 -0.0143
C8 -0.1295 -0.2999 -0.1073
C9 -0.1268 -0.2073 0.1570
C10 0.0887 0.1657 0.1511
C11 -0.0169 0.2387 0.2204
O12 0.0037 0.0985 0.2434
H13 0.0063 0.1745 -0.3740
H14 -0.0376 0.0747 -0.2244
H15 0.1612 0.3104 -0.2484
H16 -0.0359 0.1209 -0.0147
H17 0.2426 -0.0077 -0.0250
H18 0.1264 -0.2165 -0.0389
H19 -0.2321 -0.3356 -0.0990
H20 -0.0623 -0.3769 -0.0692
H21 -0.1082 -0.2828 -0.2127
H22 -0.2294 -0.2401 0.1740
H23 -0.0592 -0.2911 0.1742
H24 -0.1034 -0.1270 0.2267
H25 0.1913 0.1778 0.1840
H26 -0.1077 0.2627 0.1666
H27 0.0080 0.3025 0.3042

322.3 kJ/mol higher:
atom x y z
C1 0.0180 0.1590 -0.2732
C2 0.1042 0.2388 -0.2129
O3 0.1266 0.2268 -0.0678
C4 0.0684 0.1163 -0.0003
C5 0.1300 -0.0096 -0.0144
C6 0.0604 -0.1237 -0.0152
P7 -0.1188 -0.1484 -0.0231
C8 -0.1316 -0.3025 -0.1159
C9 -0.1284 -0.2141 0.1640
C10 0.0882 0.1716 0.1433
C11 -0.0229 0.2347 0.2172
O12 0.0149 0.0884 0.2367
H13 0.0119 0.1800 -0.3819
H14 -0.0315 0.0830 -0.2206
H15 0.1632 0.3182 -0.2428
H16 -0.0421 0.1218 -0.0010
H17 0.2415 -0.0061 -0.0172
H18 0.1247 -0.2193 -0.0462
H19 -0.2348 -0.3416 -0.0885
H20 -0.0598 -0.3793 -0.0636
H21 -0.1082 -0.2717 -0.2233
H22 -0.2127 -0.2392 0.1751
H23 -0.0427 -0.2870 0.1740
H24 -0.0918 -0.1229 0.2182
H25 0.1826 0.1852 0.1839
H26 -0.1059 0.2608 0.1692
H27 0.0042 0.3031 0.3040

# C=C/C=C(\CC#N)C(=O)c1ccc(OC)cc1

Relaxed:
atom x y z
C1 0.0561 -0.2610 0.3228
C2 0.1395 -0.2336 0.2216
C3 0.0942 -0.1686 0.1002
C4 0.1709 -0.1424 -0.0074
C5 0.3160 -0.1841 -0.0169
C6 0.4017 -0.1003 0.0671
N7 0.4675 -0.0339 0.1353
C8 0.1133 -0.0831 -0.1315
O9 0.1630 -0.1110 -0.2395
C10 -0.0041 0.0073 -0.1234
C11 -0.0251 0.0939 -0.0166
C12 -0.1321 0.1832 -0.0163
C13 -0.2204 0.1841 -0.1240
O14 -0.3285 0.2649 -0.1334
C15 -0.3516 0.3547 -0.0264
C16 -0.1999 0.0978 -0.2322
C17 -0.0922 0.0119 -0.2323
H18 0.0910 -0.3088 0.4131
H19 -0.0489 -0.2354 0.3168
H20 0.2443 -0.2592 0.2306
H21 -0.0103 -0.1405 0.0969
H22 0.3294 -0.2879 0.0132
H23 0.3479 -0.1754 -0.1206
H24 0.0440 0.0949 0.0666
H25 -0.1447 0.2504 0.0670
H26 -0.2686 0.4247 -0.0152
H27 -0.4418 0.4091 -0.0521
H28 -0.3670 0.3010 0.0673
H29 -0.2695 0.1012 -0.3148
H30 -0.0740 -0.0537 -0.3164

623.1 kJ/mol higher:
atom x y z
C1 0.0569 -0.2510 0.3223
C2 0.1343 -0.2326 0.2216
C3 0.1041 -0.1739 0.0983
C4 0.1695 -0.1299 -0.0006
C5 0.3248 -0.1742 -0.0146
C6 0.4028 -0.1094 0.0796
N7 0.4695 -0.0471 0.1355
C8 0.1110 -0.0778 -0.1358
O9 0.1550 -0.1002 -0.2485
C10 -0.0080 0.0044 -0.1251
C11 -0.0220 0.1004 -0.0241
C12 -0.1374 0.1935 -0.0157
C13 -0.2158 0.1890 -0.1149
O14 -0.3424 0.2665 -0.1378
C15 -0.3548 0.3570 -0.0195
C16 -0.2028 0.0989 -0.2294
C17 -0.0900 0.0054 -0.2304
H18 0.0787 -0.3034 0.4027
H19 -0.0545 -0.2377 0.3158
H20 0.2387 -0.2610 0.2305
H21 -0.0163 -0.1354 0.0998
H22 0.3207 -0.2940 0.0017
H23 0.3460 -0.1934 -0.1220
H24 0.0466 0.0937 0.0599
H25 -0.1426 0.2337 0.0561
H26 -0.2700 0.4234 -0.0107
H27 -0.4461 0.4086 -0.0406
H28 -0.3631 0.2904 0.0696
H29 -0.2622 0.1102 -0.3168
H30 -0.0863 -0.0522 -0.3221

# C=Cc1cccc(/C=C\C2CC2)c1

Relaxed:
atom x y z
C1 0.4329 -0.0632 0.2524
C2 0.3107 -0.0097 0.2455
C3 0.2033 -0.0488 0.1533
C4 0.2142 -0.1578 0.0662
C5 0.1090 -0.1908 -0.0177
C6 -0.0083 -0.1157 -0.0178
C7 -0.0210 -0.0051 0.0665
C8 -0.1426 0.0774 0.0713
C9 -0.2213 0.1118 -0.0318
C10 -0.2007 0.0810 -0.1742
C11 -0.3167 0.0262 -0.2544
C12 -0.2706 0.1668 -0.2766
C13 0.0851 0.0251 0.1524
H14 0.4647 -0.1432 0.1870
H15 0.5049 -0.0271 0.3243
H16 0.2859 0.0712 0.3134
H17 0.3041 -0.2180 0.0653
H18 0.1172 -0.2768 -0.0828
H19 -0.0909 -0.1449 -0.0809
H20 -0.1692 0.1157 0.1692
H21 -0.3089 0.1720 -0.0097
H22 -0.1028 0.0447 -0.2016
H23 -0.2947 -0.0475 -0.3301
H24 -0.4098 0.0113 -0.2017
H25 -0.3330 0.2467 -0.2394
H26 -0.2173 0.1891 -0.3678
H27 0.0755 0.1095 0.2199

15.8 kJ/mol higher:
atom x y z
C1 0.4329 -0.0632 0.2524
C2 0.3107 -0.0097 0.2455
C3 0.2033 -0.0488 0.1533
C4 0.2142 -0.1578 0.0662
C5 0.1090 -0.1908 -0.0177
C6 -0.0083 -0.1157 -0.0178
C7 -0.0210 -0.0051 0.0665
C8 -0.1426 0.0774 0.0713
C9 -0.2213 0.1118 -0.0318
C10 -0.2007 0.0810 -0.1742
C11 -0.3167 0.0262 -0.2544
C12 -0.2706 0.1668 -0.2766
C13 0.0851 0.0251 0.1524
H14 0.4647 -0.1432 0.1870
H15 0.5049 -0.0271 0.3243
H16 0.2859 0.0712 0.3134
H17 0.3041 -0.2180 0.0653
H18 0.1172 -0.2768 -0.0828
H19 -0.0909 -0.1449 -0.0809
H20 -0.1718 0.1196 0.1789
H21 -0.3089 0.1720 -0.0097
H22 -0.1028 0.0447 -0.2016
H23 -0.2947 -0.0475 -0.3301
H24 -0.4098 0.0113 -0.2017
H25 -0.3330 0.2467 -0.2394
H26 -0.2173 0.1891 -0.3678
H27 0.0755 0.1095 0.2199

# CC(=O)NCC(=O)CCCl

Relaxed:
atom x y z
C1 0.0705 -0.2597 0.2609
C2 -0.0070 -0.2138 0.1400
O3 -0.1027 -0.2753 0.0962
N4 0.0359 -0.0988 0.0826
C5 -0.0314 -0.0438 -0.0313
C6 0.0390 0.0802 -0.0785
O7 0.1368 0.1242 -0.0221
C8 -0.0189 0.1494 -0.2002
C9 -0.0498 0.2945 -0.1699
Cl10 -0.1786 0.3058 -0.0464
H11 0.1587 -0.1992 0.2803
H12 0.0998 -0.3633 0.2459
H13 0.0047 -0.2558 0.3474
H14 0.1144 -0.0470 0.1184
H15 -0.1350 -0.0167 -0.0085
H16 -0.0366 -0.1159 -0.1133
H17 -0.1081 0.0980 -0.2357
H18 0.0568 0.1457 -0.2788
H19 -0.0859 0.3468 -0.2578
H20 0.0373 0.3449 -0.1293

139.6 kJ/mol higher:
atom x y z
C1 0.0735 -0.2589 0.2615
C2 -0.0057 -0.2144 0.1405
O3 -0.1062 -0.2762 0.1010
N4 0.0427 -0.0913 0.0767
C5 -0.0250 -0.0480 -0.0362
C6 0.0327 0.0812 -0.0748
O7 0.1348 0.1292 -0.0234
C8 -0.0189 0.1498 -0.1975
C9 -0.0475 0.2989 -0.1724
Cl10 -0.1822 0.3091 -0.0414
H11 0.1550 -0.2046 0.2791
H12 0.1075 -0.3641 0.2465
H13 0.0103 -0.2563 0.3471
H14 0.1188 -0.0549 0.1164
H15 -0.1341 -0.0154 -0.0059
H16 -0.0389 -0.1160 -0.1143
H17 -0.1125 0.0905 -0.2372
H18 0.0547 0.1464 -0.2696
H19 -0.0880 0.3357 -0.2618
H20 0.0400 0.3399 -0.1319

# C/C(C#N)=C\C#N

34.3 kJ/mol higher:
atom x y z
C1 -0.0771 0.0680 -0.0815
C2 -0.0284 -0.0316 0.0190
C3 -0.1255 -0.1240 0.0706
N4 -0.2064 -0.1970 0.1098
C5 0.0951 -0.0336 0.0570
C6 0.2007 0.0466 0.0184
N7 0.2850 0.1171 -0.0182
H8 -0.1178 0.0163 -0.1683
H9 -0.1573 0.1280 -0.0385
H10 0.0036 0.1334 -0.1131
H11 0.1256 -0.1157 0.1371

Relaxed:
atom x y z
C1 -0.0771 0.0680 -0.0815
C2 -0.0284 -0.0316 0.0190
C3 -0.1255 -0.1240 0.0706
N4 -0.2064 -0.1970 0.1098
C5 0.0978 -0.0411 0.0642
C6 0.2007 0.0466 0.0184
N7 0.2850 0.1171 -0.0182
H8 -0.1178 0.0163 -0.1683
H9 -0.1573 0.1280 -0.0385
H10 0.0036 0.1334 -0.1131
H11 0.1256 -0.1157 0.1371

# CC(=O)NCC(=C=O)C(N)=O

Relaxed:
atom x y z
C1 0.1142 0.2721 -0.0088
C2 0.1044 0.1266 0.0284
O3 0.1113 0.0891 0.1447
N4 0.0856 0.0403 -0.0743
C5 0.0691 -0.1028 -0.0542
C6 -0.0739 -0.1501 -0.0503
C7 -0.1266 -0.2073 -0.1580
O8 -0.1688 -0.2566 -0.2532
C9 -0.1668 -0.1433 0.0650
N10 -0.1166 -0.0886 0.1780
O11 -0.2801 -0.1884 0.0564
H12 0.1393 0.2874 -0.1136
H13 0.0184 0.3195 0.0118
H14 0.1892 0.3189 0.0542
H15 0.0719 0.0779 -0.1664
H16 0.1181 -0.1268 0.0400
H17 0.1231 -0.1546 -0.1332
H18 -0.1815 -0.0783 0.2540
H19 -0.0308 -0.0350 0.1795

392.7 kJ/mol higher:
atom x y z
C1 0.1121 0.2667 -0.0092
C2 0.0996 0.1222 0.0279
O3 0.1270 0.0895 0.1470
N4 0.0887 0.0486 -0.0619
C5 0.0628 -0.0986 -0.0571
C6 -0.0788 -0.1513 -0.0463
C7 -0.1142 -0.2164 -0.1684
O8 -0.1697 -0.2586 -0.2528
C9 -0.1598 -0.1358 0.0613
N10 -0.1183 -0.0893 0.1779
O11 -0.2820 -0.1833 0.0495
H12 0.1400 0.2788 -0.1144
H13 0.0263 0.3233 0.0126
H14 0.1890 0.3218 0.0498
H15 0.0828 0.0703 -0.1493
H16 0.1186 -0.1367 0.0326
H17 0.1293 -0.1617 -0.1264
H18 -0.1940 -0.0740 0.2678
H19 -0.0272 -0.0473 0.1799

# CC(=O)O[C@@H](CCF)[S@](C)=O

56.2 kJ/mol higher:
atom x y z
C1 0.1362 0.2455 -0.0412
C2 0.0176 0.1608 -0.0068
O3 -0.0914 0.2008 0.0238
O4 0.0500 0.0291 -0.0155
C5 -0.0659 -0.0591 0.0067
C6 -0.0397 -0.1765 -0.0941
C7 -0.0545 -0.1275 -0.2358
F8 -0.1809 -0.0725 -0.2532
S9 -0.0428 -0.1422 0.1732
C10 -0.0254 0.0082 0.2686
O11 0.0873 -0.2128 0.1799
H12 0.1130 0.3495 -0.0221
H13 0.2223 0.2138 0.0171
H14 0.1608 0.2316 -0.1464
H15 -0.1513 -0.0155 0.0021
H16 0.0584 -0.2228 -0.0812
H17 -0.1152 -0.2527 -0.0737
H18 -0.0440 -0.2095 -0.3065
H19 0.0184 -0.0501 -0.2591
H20 0.0678 0.0565 0.2404
H21 -0.1107 0.0734 0.2506
H22 -0.0214 -0.0224 0.3727

Relaxed:
atom x y z
C1 0.1362 0.2455 -0.0412
C2 0.0176 0.1608 -0.0068
O3 -0.0914 0.2008 0.0238
O4 0.0500 0.0291 -0.0155
C5 -0.0543 -0.0650 0.0073
C6 -0.0397 -0.1765 -0.0941
C7 -0.0545 -0.1275 -0.2358
F8 -0.1809 -0.0725 -0.2532
S9 -0.0428 -0.1422 0.1732
C10 -0.0254 0.0082 0.2686
O11 0.0873 -0.2128 0.1799
H12 0.1130 0.3495 -0.0221
H13 0.2223 0.2138 0.0171
H14 0.1608 0.2316 -0.1464
H15 -0.1513 -0.0155 0.0021
H16 0.0584 -0.2228 -0.0812
H17 -0.1152 -0.2527 -0.0737
H18 -0.0440 -0.2095 -0.3065
H19 0.0184 -0.0501 -0.2591
H20 0.0678 0.0565 0.2404
H21 -0.1107 0.0734 0.2506
H22 -0.0214 -0.0224 0.3727